## Isomers, calculated (isolated molecules, 298.15 K)

### C14H22F3NO3S (±0.9 kcal/mol)

isomer,ΔH relative to the lowest isomer listed (kcal/mol)
C[C@H]([C@H]1[C@H](OC(F)(F)F)CNC[C@H]1C(=O)O)[C@@H]1CCCCS1,0.0
COC(=O)[C@]1(SC)CC[C@@H]2[C@H](CCNC[C@@H]2OC(F)(F)F)C1,12.9

### C6H7NO (±0.18 kcal/mol)

isomer,ΔH relative to the lowest isomer listed (kcal/mol)
C=C/C=C/C=N/C=O,0.0
C=C/C=C/C=N\C=O,1.8
C=C/C=C\C=N\C=O,2.1
C=C/C=C\C=N/C=O,4.1

### C8H16N2O2 (±0.5 kcal/mol)

isomer,ΔH relative to the lowest isomer listed (kcal/mol)
CC(C)(C)CN(C=O)CC(N)=O,0.0
CC(=O)NCN(C=O)CC(C)C,2.4
CC(=O)CNC(=O)NCC(C)C,3.7
CC(C)(C)COC(=N)CC(N)=O,7.6
CC(C)(C)CNC(=O)NCC=O,8.7
CC(C)(C)CC(=N)OCC(N)=O,9.4
CC(=O)NCC(=N)OCC(C)C,14.3
CC(=O)CCC(=N)OCN(C)C,36.8
CN(C)COC(=O)NCC1CC1,38.6
CN(C)CNC(=O)OCC1CC1,40.7
CC(=O)NC[C@H](N=O)C(C)(C)C,57.7
CC(C)[C@H]1CCC[C@H]([N+](=O)[O-])N1,73.4

### C20H25NO2 (±0.3 kcal/mol)

isomer,ΔH relative to the lowest isomer listed (kcal/mol)
C[C@H](c1ccccc1)[C@@]1([C@H](C)c2cccc(NO)c2)CCCO1,0.0
C[C@H](c1ccccc1)[C@]1([C@H](C)c2cccc(NO)c2)CCCO1,0.1
C[C@@H](c1cccc(NO)c1)[C@]1([C@H](C)c2ccccc2)CCCO1,0.4
C[C@@H](c1cccc(NO)c1)[C@@]1([C@H](C)c2ccccc2)CCCO1,0.8

### C13H23N (±0.6 kcal/mol)

isomer,ΔH relative to the lowest isomer listed (kcal/mol)
C1CC[C@H]2C[C@H]3NCCC[C@H]3[C@@H]2CC1,0.0
C1CC[C@H]2CC[C@H]3CCN[C@H]3[C@@H]2CC1,0.2
C1CC[C@H]2C[C@@H](NC3CC3)CC[C@@H]2C1,11.9
C1CCC[C@]23CN[C@H]2CCC[C@H]3CC1,23.5

### C14H15ClO (±0.3 kcal/mol)

isomer,ΔH relative to the lowest isomer listed (kcal/mol)
CC(=O)[C@H]1CCC=C[C@@H]1c1ccc(Cl)cc1,0.0
CC(=O)[C@H]1CCC=C[C@H]1c1ccc(Cl)cc1,1.6

### C14H28N2OSi (±0.8 kcal/mol)

isomer,ΔH relative to the lowest isomer listed (kcal/mol)
C[Si](C)(C)[C@H]1CC[C@H](C(=O)N[C@H]2CCCNC2)C1,0.0
C[C@H]([C@@H]1C[C@H](C(N)=O)C1)[C@H]1NCC[C@@H]1[Si](C)(C)C,16.5
CN(C)[C@H]1N[C@]2([Si](C)(C)C)CC[C@H]3CCC[C@]32O1,20.5

### C14H19N3OS2 (±0.3 kcal/mol)

isomer,ΔH relative to the lowest isomer listed (kcal/mol)
C#Cn1ccnc1CS[C@H]1COCC[C@@H]2NCSC[C@@H]21,0.0
C#Cn1ccnc1CS[C@H]1COCC[C@H]2NCSC[C@@H]21,0.0
C#Cn1ccnc1CS[C@H]1COCC[C@H]2NCSC[C@H]21,0.5
C#Cn1ccnc1CS[C@H]1COCC[C@@H]2NCSC[C@H]21,1.3